## Heats of reaction, calculated (gas phase, 298.15 K, from a machine-learned potential, ±3 kJ/mol)

reaction: type, ΔH (kJ/mol), Gibbs energy of reaction (kJ/mol)
COCC(=O)N(C)CC#N + ClCl -> COCC(=O)N(C)C(Cl)C#N + Cl: chlorination of a saturated carbon, -108, -104
COCC(=O)N(C)CC#N + C -> C#N + CCN(C)C(=O)COC: exchange of groups with methane, 25, 23
COCC(=O)N(C)CC#N + O -> COCC(=O)N(C)CC(N)=O: addition of water to the C≡N bond, -94, -45
COCC(=O)N(C)CC#N + O -> CNCC#N + COCC(=O)O: hydrolysis of the C(=O)-N bond, 18, 12
COCC(=O)N(C)CC#N + C -> CC#N + COCC(=O)N(C)C: exchange of groups with methane, -1, -9
COCC(=O)N(C)CC#N + ClCl -> COCC(=O)N(CCl)CC#N + Cl: chlorination of a saturated carbon, -124, -119
CSc1nc(CO)cs1 + ClCl -> CSc1nc(C(O)Cl)cs1 + Cl: chlorination of a saturated carbon, -138, -134
CSc1nc(CO)cs1 -> CSc1nc(C=O)cs1 + [H][H]: loss of hydrogen from the alcohol, 67, 32
CSc1nc(CO)cs1 + ClCl -> CSc1nc(CO)c(Cl)s1 + Cl: chlorination of the aromatic ring, -102, -100
CSc1nc(CO)cs1 + O[N+](=O)[O-] -> CSc1nc(CO)c([N+](=O)[O-])s1 + O: nitration of the aromatic ring with nitric acid, -105, -97
CSc1nc(CO)cs1 + ClCl -> OCc1csc(SCCl)n1 + Cl: chlorination of a saturated carbon, -105, -101
CSc1nc(CO)cs1 + OO -> CS(=O)c1nc(CO)cs1 + O: oxidation of the sulfur atom with hydrogen peroxide, -198, -192
CSc1nc(CO)cs1 + C -> CO + CSc1nc(C)cs1: exchange of groups with methane, 20, 11
CCc1nc(C)co1 + ClCl -> Cc1coc(CCCl)n1 + Cl: chlorination of a saturated carbon, -118, -117
CCc1nc(C)co1 + C -> CC + Cc1coc(C)n1: exchange of groups with methane, 9, 5
CCc1nc(C)co1 + ClCl -> CCc1nc(CCl)co1 + Cl: chlorination of a saturated carbon, -108, -106
CCc1nc(C)co1 + ClCl -> CCc1nc(C)c(Cl)o1 + Cl: chlorination of the aromatic ring, -110, -109
CCc1nc(C)co1 + O[N+](=O)[O-] -> CCc1nc(C)c([N+](=O)[O-])o1 + O: nitration of the aromatic ring with nitric acid, -104, -100
N#Cc1cccc(NCO)c1 + ClCl -> N#Cc1ccc(Cl)c(NCO)c1 + Cl: chlorination of the aromatic ring, -126, -124
N#Cc1cccc(NCO)c1 + ClCl -> N#Cc1cccc(NCO)c1Cl + Cl: chlorination of the aromatic ring, -121, -117
N#Cc1cccc(NCO)c1 -> N#Cc1cccc(NC=O)c1 + [H][H]: loss of hydrogen from the alcohol, 20, -14
N#Cc1cccc(NCO)c1 + O[N+](=O)[O-] -> N#Cc1cccc(NCO)c1[N+](=O)[O-] + O: nitration of the aromatic ring with nitric acid, -104, -96
N#Cc1cccc(NCO)c1 + ClCl -> N#Cc1cccc(NC(O)Cl)c1 + Cl: chlorination of a saturated carbon, -135, -132
N#Cc1cccc(NCO)c1 + O[N+](=O)[O-] -> N#Cc1cc(NCO)cc([N+](=O)[O-])c1 + O: nitration of the aromatic ring with nitric acid, -117, -112
N#Cc1cccc(NCO)c1 + C -> C#N + Cc1cccc(NCO)c1: exchange of groups with methane, 38, 34
N#Cc1cccc(NCO)c1 + O -> NC(=O)c1cccc(NCO)c1: addition of water to the C≡N bond, -76, -28
CC(C)c1nc(C(C)(C)C)cs1 + ClCl -> CC(C)c1nc(C(C)(C)C)c(Cl)s1 + Cl: chlorination of the aromatic ring, -93, -90
CC(C)c1nc(C(C)(C)C)cs1 + O[N+](=O)[O-] -> CC(C)c1nc(C(C)(C)C)c([N+](=O)[O-])s1 + O: nitration of the aromatic ring with nitric acid, -85, -77
CC(C)c1nc(C(C)(C)C)cs1 + ClCl -> CC(C)(C)c1csc(C(C)(C)Cl)n1 + Cl: chlorination of a saturated carbon, -128, -122
CC(C)c1nc(C(C)(C)C)cs1 + ClCl -> CC(C)c1nc(C(C)(C)CCl)cs1 + Cl: chlorination of a saturated carbon, -122, -119
CC(C)c1nc(C(C)(C)C)cs1 + C -> CC + CCc1nc(C(C)(C)C)cs1: exchange of groups with methane, 19, 14
C=Cc1ccc(C)o1 + O -> Cc1ccc(C(C)O)o1: addition of water to the C=C bond, -33, 13
C=Cc1ccc(C)o1 + ClCl -> C=Cc1ccc(CCl)o1 + Cl: chlorination of a saturated carbon, -108, -106
C=Cc1ccc(C)o1 + O[N+](=O)[O-] -> C=Cc1cc([N+](=O)[O-])c(C)o1 + O: nitration of the aromatic ring with nitric acid, -119, -115
C=Cc1ccc(C)o1 + Cl -> Cc1ccc(C(C)Cl)o1: addition of hydrogen chloride to the C=C bond, -51, -8
C=Cc1ccc(C)o1 + O[N+](=O)[O-] -> C=Cc1oc(C)cc1[N+](=O)[O-] + O: nitration of the aromatic ring with nitric acid, -119, -113
C=Cc1ccc(C)o1 + O -> Cc1ccc(CCO)o1: addition of water to the C=C bond, -27, 19
C=Cc1ccc(C)o1 + Cl -> Cc1ccc(CCCl)o1: addition of hydrogen chloride to the C=C bond, -48, -6
C=Cc1ccc(C)o1 + ClCl -> C=Cc1cc(Cl)c(C)o1 + Cl: chlorination of the aromatic ring, -113, -112
CCCC#CCS(C)(=O)=O + ClCl -> CCCC#CC(Cl)S(C)(=O)=O + Cl: chlorination of a saturated carbon, -97, -94
CCCC#CCS(C)(=O)=O + C -> CC#CCCC + CS(C)(=O)=O: exchange of groups with methane, 6, -5
CCCC#CCS(C)(=O)=O + ClCl -> CCC(Cl)C#CCS(C)(=O)=O + Cl: chlorination of a saturated carbon, -115, -112
CCCC#CCS(C)(=O)=O + C -> C#CCS(C)(=O)=O + CCCC: exchange of groups with methane, 35, 28
CCCC#CCS(C)(=O)=O + [H][H] -> CCCC=CCS(C)(=O)=O: hydrogenation of the C#C bond to C=C, -170, -133
CSC(=O)Cc1ccc(N)cc1 + C -> CSC(C)=O + Cc1ccc(N)cc1: exchange of groups with methane, 12, -4
CSC(=O)Cc1ccc(N)cc1 + OO -> CS(=O)C(=O)Cc1ccc(N)cc1 + O: oxidation of the sulfur atom with hydrogen peroxide, -178, -170
CSC(=O)Cc1ccc(N)cc1 + O[N+](=O)[O-] -> CSC(=O)Cc1ccc(N)c([N+](=O)[O-])c1 + O: nitration of the aromatic ring with nitric acid, -135, -127
CSC(=O)Cc1ccc(N)cc1 + ClCl -> CSC(=O)Cc1ccc(N)cc1Cl + Cl: chlorination of the aromatic ring, -123, -120
CSC(=O)Cc1ccc(N)cc1 + ClCl -> CSC(=O)Cc1ccc(N)c(Cl)c1 + Cl: chlorination of the aromatic ring, -127, -124
CSC(=O)Cc1ccc(N)cc1 + O[N+](=O)[O-] -> CSC(=O)Cc1ccc(N)cc1[N+](=O)[O-] + O: nitration of the aromatic ring with nitric acid, -121, -112
CSC(=O)Cc1ccc(N)cc1 + ClCl -> CSC(=O)C(Cl)c1ccc(N)cc1 + Cl: chlorination of a saturated carbon, -109, -107
CSC(=O)Cc1ccc(N)cc1 + C -> CCc1ccc(N)cc1 + CSC=O: exchange of groups with methane, 42, 32